# Electron affinities of radicals (calculated, gas phase, 298.15 K, ±0.6 kcal/mol)

| radical | anion | electron affinity (kcal/mol) |
| --- | --- | --- |
| [CH2]C(=O)OC1CCC(F)C(C(=O)O)C1 | [CH2-]C(=O)OC1CCC(F)C(C(=O)O)C1 | 47.2 |
| CC(=O)OC1CCC(F)[C](C(=O)O)C1 | CC(=O)OC1CCC(F)[C-](C(=O)O)C1 | 53.7 |
| CC(=O)OC1CCC(F)C(C([O])=O)C1 | CC(=O)OC1CCC(F)C(C(=O)[O-])C1 | 89.3 |
| [CH2]C(=O)OC1CCC(N(C)C)CC1C(N)=O | [CH2-]C(=O)OC1CCC(N(C)C)CC1C(N)=O | 56.6 |
| CC(=O)OC1CCC(N(C)C)CC1C([NH])=O | CC(=O)OC1CCC(N(C)C)CC1C([NH-])=O | 70.8 |
| [CH2]C(=O)OC1CCC(S(C)(=O)=O)CC1C(C)C | [CH2-]C(=O)OC1CCC(S(C)(=O)=O)CC1C(C)C | 50.7 |
| CC(=O)OC1CC[C](S(C)(=O)=O)CC1C(C)C | CC(=O)OC1CC[C-](S(C)(=O)=O)CC1C(C)C | 44.8 |
| [CH2]S(=O)(=O)C1CCC(OC(C)=O)C(C(C)C)C1 | [CH2-]S(=O)(=O)C1CCC(OC(C)=O)C(C(C)C)C1 | 55.2 |
| CC(C)(C)C1CC(Br)CC[C]1C=O | CC(C)(C)C1CC(Br)CC[C-]1C=O | 47.8 |
| CC(C)(C)C1CC(C2CC2)CC[C]1C(=O)O | CC(C)(C)C1CC(C2CC2)CC[C-]1C(=O)O | 39.9 |
| CC(C)(C)C1CC(C2CC2)CCC1C([O])=O | CC(C)(C)C1CC(C2CC2)CCC1C(=O)[O-] | 81.5 |